Computed binding of pairs of molecules (isolated molecules, best geometry found, against the relaxed molecules far apart, ±0.004 eV)

pair: interaction energy (eV) | closest contact
N/N=C/C(N)=O with hydrogen bromide, Br: -0.369 | O···H 1.65 Å
aniline, Nc1ccccc1 with dimethyl sulfoxide, CS(C)=O: -0.374 | H···O 2.03 Å
CC(=O)CC#N with phenol, Oc1ccccc1: -0.335 | O···H 1.87 Å
CS[C@@H](C)F with methanethiol, CS: -0.177 | S···H 2.97 Å
BrCBr with hydrogen bromide, Br: -0.129 | H···H 2.69 Å
N#CC1=CC1 with hydrogen bromide, Br: -0.194 | N···H 2.09 Å
NCC1=CCC1 with acetone, CC(C)=O: -0.226 | H···O 2.19 Å
COC(Cl)Cl with chloromethane, CCl: -0.158 | H···Cl 2.74 Å

13
N/N=C/C(N)=O and Br, interaction energy -0.369 eV
N -1.4158 2.4932 -0.5794
N -0.5151 1.4819 -0.5072
C -0.8299 0.4424 0.1665
C 0.1567 -0.6510 0.3206
N 1.3566 -0.4566 -0.2393
O -0.1678 -1.6669 0.9405
H -2.3833 2.2241 -0.4531
H -1.2610 3.0584 -1.3957
H -1.7936 0.2932 0.6487
H 2.0612 -1.1712 -0.1703
H 1.5324 0.4038 -0.7252
Br 2.2320 -3.6463 0.9657
H 1.0276 -2.8049 1.0281

24
Nc1ccccc1 and CS(C)=O, interaction energy -0.374 eV
N -2.0153 -0.9622 0.8702
C -1.1009 -1.1794 -0.1522
C -0.9215 -0.2075 -1.1446
C -0.0248 -0.4188 -2.1834
C 0.7064 -1.6009 -2.2655
C 0.5205 -2.5738 -1.2893
C -0.3696 -2.3680 -0.2424
H -1.9205 -1.5964 1.6457
H -2.0559 0.0033 1.1755
H -1.4985 0.7060 -1.0885
H 0.0971 0.3442 -2.9406
H 1.4011 -1.7623 -3.0765
H 1.0755 -3.5007 -1.3372
H -0.5013 -3.1305 0.5153
C 0.6882 2.8644 0.2878
S 0.0596 2.2778 1.8619
C 1.0589 0.7886 1.9246
O -1.3469 1.8498 1.6261
H 0.1173 3.7531 0.0319
H 1.7413 3.1175 0.3991
H 0.5468 2.0871 -0.4607
H 0.8600 0.1858 1.0394
H 0.7742 0.2497 2.8247
H 2.1085 1.0732 1.9788

24
CC(=O)CC#N and Oc1ccccc1, interaction energy -0.335 eV
C -3.3947 -2.0070 1.1455
C -2.0586 -1.3362 1.1203
O -1.8938 -0.2257 0.6624
C -0.8607 -2.0685 1.7261
C -1.0430 -3.5112 1.8398
N -1.2207 -4.6503 1.9184
H -3.6087 -2.3875 2.1441
H -3.3729 -2.8725 0.4822
H -4.1606 -1.3093 0.8253
H 0.0299 -1.8360 1.1438
H -0.7027 -1.6513 2.7229
O 0.8319 0.4294 0.6460
C 1.3261 1.1971 -0.3645
C 0.4953 1.8003 -1.3047
C 1.0518 2.5716 -2.3194
C 2.4281 2.7453 -2.4014
C 3.2489 2.1392 -1.4547
C 2.7053 1.3661 -0.4373
H -0.1349 0.3984 0.5836
H -0.5767 1.6649 -1.2386
H 0.4020 3.0379 -3.0466
H 2.8560 3.3448 -3.1913
H 4.3207 2.2691 -1.5063
H 3.3317 0.8913 0.3040